Geometry, calculated (gas phase, Å, at the energy minimum):

C=CO[C@H](/C=C\OC)[C@@H]1CO1, C8H12O3

Rotational constants (GHz): 1.594, 0.709, 0.556

23
C=CO[C@H](/C=C\OC)[C@@H]1CO1
C 1.593 0.205 -1.579
H 2.085 -0.754 -1.455
H -3.190 1.556 0.333
H -0.427 -3.244 2.431
O 1.452 0.623 -2.929
H -1.816 -2.135 2.559
H -1.798 -3.404 1.315
C -1.188 -2.700 1.869
H 0.590 -1.137 2.469
H -1.529 3.043 -0.567
O -0.040 1.729 -0.798
O -0.587 -1.840 0.913
H 1.488 0.728 1.223
C 2.371 1.332 -2.087
H 2.060 2.335 -1.833
H 3.415 1.186 -2.331
C 0.774 0.074 0.743
H -2.030 0.112 0.280
C -2.216 1.159 0.097
C -1.310 1.997 -0.409
C 0.293 -0.953 1.443
H -0.390 -0.292 -1.014
C 0.399 0.382 -0.673

C=CO[C@H](/C=C/OC)CC#N, C8H11NO2

Rotational constants (GHz): 1.594, 0.610, 0.486

22
C=CO[C@H](/C=C/OC)CC#N
H 1.491 -2.105 0.740
C 1.148 -1.675 2.756
H -1.851 1.307 0.757
H 0.443 2.128 0.016
C -2.185 -0.793 0.888
C 0.428 0.086 -0.525
C 0.548 1.393 -0.772
C 1.351 -1.233 1.377
C 0.947 1.129 -3.062
H -2.913 -1.588 0.947
H -0.022 0.415 1.542
H 0.519 -0.662 -1.300
C -2.546 0.488 0.836
O -0.933 -1.319 0.891
C 0.168 -0.418 0.858
H -3.599 0.718 0.870
H 0.032 0.559 -3.225
N 0.990 -2.001 3.854
O 0.805 1.994 -1.948
H 1.781 0.441 -2.912
H 1.143 1.765 -3.917
H 2.255 -0.628 1.329

C=CO[C@H](/C=C/OC)CN, C7H13NO2

Rotational constants (GHz): 1.572, 0.754, 0.554

23
C=CO[C@H](/C=C/OC)CN
N -2.782 -1.653 0.011
C -1.861 -0.809 0.760
C 1.871 2.519 1.696
H 0.596 -0.162 -2.191
H -3.485 -2.042 0.624
C -0.812 -0.247 -0.175
C 0.672 -1.157 -1.768
O -0.115 -1.397 -0.688
H -1.315 0.255 -1.007
H 2.527 1.680 1.459
C 0.303 1.935 0.061
H -2.271 -2.429 -0.389
H 1.219 2.245 2.528
C 0.130 0.687 0.508
H 2.464 3.387 1.964
O 1.107 2.893 0.564
H -0.235 2.304 -0.803
H -2.413 0.026 1.190
C 1.473 -2.087 -2.282
H 2.056 -1.855 -3.157
H -1.341 -1.325 1.577
H 0.667 0.303 1.364
H 1.546 -3.070 -1.843

C=CO[C@H](/C=C/OC)Cc1ccccc1, C13H16O2

Rotational constants (GHz): 0.765, 0.407, 0.309

31
C=CO[C@H](/C=C/OC)Cc1ccccc1
C -1.682 3.511 -0.699
C -0.788 -1.021 1.210
C 1.173 0.349 -1.314
H -0.250 -2.061 -0.557
H 0.900 -0.272 -2.168
H -3.387 -2.922 1.024
H 2.167 0.755 -1.506
H -2.562 -2.178 -0.368
C -2.039 2.384 -1.431
O -1.976 -1.579 1.524
H 1.529 2.686 0.001
H -1.729 -3.417 0.601
C -0.395 3.616 -0.183
H -0.525 -0.257 1.930
C -2.432 -2.583 0.637
H -2.400 4.303 -0.536
C 2.598 -2.012 1.996
C 0.003 -1.305 0.174
H 1.784 -1.423 2.383
H -0.107 4.492 0.381
H 1.512 0.076 0.792
H 3.181 -2.595 2.690
H -1.395 0.491 -2.211
C -1.113 1.368 -1.642
C 1.265 -0.545 -0.076
C 2.916 -2.080 0.703
H 3.726 -2.706 0.355
C 0.180 1.461 -1.130
H -3.037 2.296 -1.837
O 2.356 -1.430 -0.345
C 0.527 2.597 -0.398

C=CO[C@H](/C=C/OC)OC(F)(F)F, C7H9F3O3

Rotational constants (GHz): 0.955, 0.554, 0.398

22
C=CO[C@H](/C=C/OC)OC(F)(F)F
F -0.139 -1.899 -2.161
H -1.285 -2.861 -0.232
C 1.743 0.751 0.338
C 2.080 3.044 0.647
C -1.931 -1.669 1.411
H -0.130 1.767 0.437
H 2.247 -0.200 0.217
O -1.229 -0.306 -1.043
O -1.303 -0.471 1.205
F -1.615 -0.661 -3.131
C -0.674 -0.666 -2.204
H 1.462 3.085 1.545
H -2.535 -1.607 2.303
C -0.403 -0.384 0.152
C 0.411 0.840 0.327
O 2.632 1.747 0.482
H -2.402 -3.639 1.017
H 0.212 -1.284 0.086
C -1.850 -2.777 0.681
H 1.482 3.319 -0.221
F 0.305 0.151 -2.603
H 2.922 3.720 0.747

C=CO[C@H](/C=C\OC)c1ccc(C#N)cc1, C13H13NO2

Rotational constants (GHz): 0.976, 0.271, 0.222

29
C=CO[C@H](/C=C\OC)c1ccc(C#N)cc1
H 1.744 -1.839 1.600
C -1.403 2.386 -3.002
H 1.131 -1.829 -4.027
C 0.888 -1.409 -3.064
O 1.395 -1.519 -0.699
H 1.181 -1.833 4.015
C 0.104 -0.576 1.055
H -0.485 -0.725 -0.984
H 0.135 -0.639 -3.015
H -1.428 3.394 -2.587
H -0.755 2.368 -3.878
C -0.540 -0.579 3.764
H 2.305 -2.637 -2.088
C 0.427 -0.515 -0.420
C 0.891 -1.285 1.957
C 0.573 -1.285 3.310
O -0.958 1.453 -2.026
C 0.279 1.722 -1.532
H 0.682 2.701 -1.767
C 1.545 -1.874 -2.001
H 1.912 1.127 -0.391
H -2.406 2.086 -3.285
C -1.007 0.131 1.516
H -1.615 0.685 0.811
C -1.335 0.131 2.860
H -2.199 0.672 3.218
C 0.947 0.843 -0.787
N -1.138 -0.576 6.286
C -0.870 -0.579 5.159